**Enthalpies of isomers of C4H12N2O, calculated (isolated molecules, 298.15 K, machine-learned potential, ±0.3 kcal/mol)**

| isomer | enthalpy above the lowest of these (kcal/mol) |
| --- | --- |
| NCCOCCN | 9.7 |
| CN(C)COCN | 12.8 |
| COCNCCN | 13.0 |
| CN(C)CNCO | 9.3 |
| NCCNCCO | 6.7 |
| NCC(CN)CO | 0.0 |